Tautomeric equilibria (calculated, gas phase, 298.15 K, from a machine-learned potential, ±0.7 kcal/mol):

| tautomer A | tautomer B | ΔH (A to B) (kcal/mol) | ΔG (A to B) (kcal/mol) |
| --- | --- | --- | --- |
| O=CC1OC(=Cc2ccccc2)C=C1C(=O)O | O=Cc1oc(Cc2ccccc2)cc1C(=O)O | -15.8 | -14.7 |
| O=C(O)c1cc(=Cc2ccccc2)oc1=CO | O=Cc1oc(Cc2ccccc2)cc1C(=O)O | -14.6 | -14.0 |
| O=C1C=C(CO)OC1CO | OCc1cc(O)c(CO)o1 | 7.1 | 6.5 |
| OCC1=C(c2ccccc2)OC(=S)C1 | OCc1cc(S)oc1-c1ccccc1 | -5.2 | -5.4 |
| OC1=C(C(F)(F)F)OC(=Cc2ccccc2)C1 | Oc1cc(Cc2ccccc2)oc1C(F)(F)F | -13.4 | -13.3 |
| O=C1C=C(Cc2ccccc2)OC1C(F)(F)F | Oc1cc(Cc2ccccc2)oc1C(F)(F)F | 4.9 | 4.9 |
| OC1=CC(=Cc2ccccc2)OC1C(F)(F)F | Oc1cc(Cc2ccccc2)oc1C(F)(F)F | -6.3 | -6.4 |
| O=C1CC(=Cc2ccccc2)OC1C(F)(F)F | Oc1cc(Cc2ccccc2)oc1C(F)(F)F | -3.0 | -2.9 |